A distorted molecule, computed positions (Å) and forces (eV/Å, ±0.009). Atoms in the order of the SMILES, hydrogens last

# CS(=O)(=O)[C@@H]1C(=O)N[C@@H]1Oc1ccccc1

Energy above the relaxed shape: 0.366 eV

atom  x (Å)   y (Å)   z (Å)   Fx (eV/Å)  Fy (eV/Å)  Fz (eV/Å)
C1    1.182   2.429   1.304   0.430      -0.280     -0.289
S2    -0.261  1.674   1.894   -2.134     -0.033     1.341
O3    -0.572  2.219   3.205   0.544      -0.423     -1.144
O4    -1.311  1.680   0.897   0.910      0.082      0.278
C5    0.168   -0.035  2.175   -0.132     0.063      0.336
C6    1.587   -0.318  2.765   -0.750     0.451      -0.610
O7    2.221   0.000   3.714   0.332      0.248      0.915
N8    1.869   -1.063  1.684   1.468      -2.557     -2.366
C9    0.579   -0.943  0.980   1.308      1.032      0.366
O10   0.782   -0.321  -0.280  0.196      -0.319     1.192
C11   -0.159  -0.578  -1.241  1.299      0.376      -0.336
C12   -1.468  -0.780  -0.963  -2.324     -0.729     -0.250
C13   -2.355  -1.063  -2.038  2.914      0.889      -0.095
C14   -1.869  -1.021  -3.354  -0.880     -0.383     0.919
C15   -0.531  -0.788  -3.605  0.164      0.162      1.191
C16   0.341   -0.567  -2.536  -0.580     -0.220     -0.827
H17   1.951   2.344   2.061   0.087      0.010      0.198
H18   1.482   1.921   0.392   -0.023     0.159      -0.112
H19   0.918   3.462   1.148   -0.040     0.316      -0.168
H20   -0.625  -0.453  2.793   -0.134     0.223      0.002
H21   2.700   -1.680  1.417   -1.611     1.347      0.769
H22   0.009   -1.855  0.875   -0.064     -0.222     -0.077
H23   -1.877  -0.733  0.053   0.325      0.025      -0.467
H24   -3.342  -1.248  -1.802  -1.910     -0.338     0.171
H25   -2.542  -1.214  -4.167  -0.177     -0.030     -0.230
H26   -0.199  -0.801  -4.609  0.500      0.080      -0.759
H27   1.387   -0.407  -2.705  0.282      0.068      0.055